## Torsional energies (calculated, isolated molecules, the rest relaxed at each angle, atoms numbered as in the SMILES, hydrogens last, machine-learned potential, ±0.4 kJ/mol)

### FCCCl

F1-C2-C3-Cl4 angle (degrees)  torsional energy (kJ/mol)
-165                          2
-150                          7
-135                          13
-120                          15
-105                          12
-90                           7
-75                           3
-60                           3
-45                           9
-30                           18
-15                           27
0                             31
15                            27
30                            18
45                            9
60                            3
75                            3
90                            7
105                           12
120                           15
135                           13
150                           7
165                           2
180                           0

### dimethyl carbonate (COC(=O)OC)

C1-O2-C3-O4 angle (degrees)  torsional energy (kJ/mol)
-165                         15
-150                         20
-135                         28
-120                         35
-105                         40
-90                          42
-75                          38
-60                          30
-45                          19
-30                          9
-15                          2
0                            0
15                           2
30                           9
45                           19
60                           30
75                           38
90                           42
105                          40
120                          35
135                          28
150                          20
165                          15
180                          13

### FC(F)(F)c1ccccn1

F1-C2-C5-C6 angle (degrees)  torsional energy (kJ/mol)
-165                         3
-150                         2
-135                         1
-120                         0
-105                         0
-90                          2
-75                          3
-60                          4
-45                          3
-30                          2
-15                          1
0                            0
15                           1
30                           2
45                           3
60                           4
75                           3
90                           2
105                          0
120                          0
135                          1
150                          2
165                          3
180                          4

### Nc1ccc(C2=CCCC2)cc1

C4-C5-C6-C7 angle (degrees)  torsional energy (kJ/mol)
-165                         0
-150                         1
-135                         4
-120                         9
-105                         13
-90                          14
-75                          13
-60                          9
-45                          4
-30                          1
-15                          0
0                            1
15                           0
30                           1
45                           4
60                           9
75                           13
90                           14
105                          13
120                          9
135                          4
150                          1
165                          0
180                          1

### C[Si](C)(C)/C=C/P

C1-Si2-C5-C6 angle (degrees)  torsional energy (kJ/mol)
-165                          4
-150                          2
-135                          1
-120                          0
-105                          1
-90                           2
-75                           4
-60                           5
-45                           4
-30                           2
-15                           1
0                             0
15                            1
30                            2
45                            4
60                            5
75                            4
90                            2
105                           1
120                           0
135                           1
150                           2
165                           4
180                           5

### CC(C)(C)[C@@H]1CC[C@@H](C(F)F)C1

C7-C8-C9-F10 angle (degrees)  torsional energy (kJ/mol)
-165                          2
-150                          8
-135                          15
-120                          18
-105                          15
-90                           11
-75                           4
-60                           2
-45                           4
-30                           11
-15                           20
0                             22
15                            19
30                            12
45                            5
60                            1
75                            2
90                            9
105                           16
120                           20
135                           15
150                           8
165                           3
180                           0